**Bond lengths and angles (calculated, gas phase, atoms numbered as in the SMILES, hydrogens last)**

CC(C)c1nccs1:

| bond | length (Å) |
| --- | --- |
| C1-C2 | 1.527 |
| C2-C3 | 1.527 |
| C2-C4 | 1.501 |
| C4:N5 | 1.302 |
| N5:C6 | 1.373 |
| C6:C7 | 1.362 |
| C7:S8 | 1.711 |
| S8:C4 | 1.729 |
| C1-H9 | 1.089 |
| C1-H10 | 1.090 |
| C1-H11 | 1.089 |
| C2-H12 | 1.092 |
| C3-H13 | 1.090 |
| C3-H14 | 1.089 |
| C3-H15 | 1.089 |
| C6-H16 | 1.078 |
| C7-H17 | 1.076 |

| angle | value (degrees) |
| --- | --- |
| C1-C2-C3 | 111.1 |
| C1-C2-C4 | 110.1 |
| C3-C2-C4 | 110.2 |
| C2-C4-N5 | 124.2 |
| C2-C4-S8 | 121.6 |
| N5-C4-S8 | 114.2 |
| C4-N5-C6 | 110.8 |
| N5-C6-C7 | 115.8 |
| C6-C7-S8 | 109.4 |
| C7-S8-C4 | 89.8 |

CCc1csc(C(=O)O)n1:

| bond | length (Å) |
| --- | --- |
| C1-C2 | 1.526 |
| C2-C3 | 1.494 |
| C3:C4 | 1.369 |
| C4:S5 | 1.708 |
| S5:C6 | 1.708 |
| C6-C7 | 1.487 |
| C7=O8 | 1.199 |
| C7-O9 | 1.336 |
| C6:N10 | 1.306 |
| N10:C3 | 1.372 |
| C1-H11 | 1.089 |
| C1-H12 | 1.088 |
| C1-H13 | 1.088 |
| C2-H14 | 1.091 |
| C2-H15 | 1.090 |
| C4-H16 | 1.077 |
| O9-H17 | 0.970 |

| angle | value (degrees) |
| --- | --- |
| C1-C2-C3 | 112.0 |
| C2-C3-C4 | 126.6 |
| C2-C3-N10 | 119.6 |
| C4-C3-N10 | 113.8 |
| C3-C4-S5 | 111.2 |
| C4-S5-C6 | 88.6 |
| S5-C6-C7 | 122.2 |
| S5-C6-N10 | 115.7 |
| C7-C6-N10 | 122.1 |
| C6-C7-O8 | 123.3 |
| C6-C7-O9 | 113.3 |
| O8-C7-O9 | 123.5 |
| C6-N10-C3 | 110.8 |

CCc1csc(C(C)C)n1:

| bond | length (Å) |
| --- | --- |
| C1-C2 | 1.526 |
| C2-C3 | 1.495 |
| C3:C4 | 1.364 |
| C4:S5 | 1.713 |
| S5:C6 | 1.727 |
| C6-C7 | 1.502 |
| C7-C8 | 1.526 |
| C7-C9 | 1.528 |
| C6:N10 | 1.301 |
| N10:C3 | 1.378 |
| C1-H11 | 1.089 |
| C1-H12 | 1.089 |
| C1-H13 | 1.088 |
| C2-H14 | 1.090 |
| C2-H15 | 1.091 |
| C4-H16 | 1.077 |
| C7-H17 | 1.093 |
| C8-H18 | 1.089 |
| C8-H19 | 1.090 |
| C8-H20 | 1.089 |
| C9-H21 | 1.090 |
| C9-H22 | 1.089 |
| C9-H23 | 1.090 |

| angle | value (degrees) |
| --- | --- |
| C1-C2-C3 | 111.9 |
| C2-C3-C4 | 126.4 |
| C2-C3-N10 | 118.9 |
| C4-C3-N10 | 114.7 |
| C3-C4-S5 | 110.1 |
| C4-S5-C6 | 89.6 |
| S5-C6-C7 | 122.0 |
| S5-C6-N10 | 114.2 |
| C7-C6-N10 | 123.8 |
| C6-C7-C8 | 110.2 |
| C6-C7-C9 | 109.9 |
| C8-C7-C9 | 111.0 |
| C6-N10-C3 | 111.4 |